Bond lengths and angles of NS(=O)(=O)[C@@]1(CO)CN[C@@H]2CC[C@@H](CCO)NC[C@H]2C1, calculated (isolated molecules, atoms numbered as in the SMILES, hydrogens last)

bond,length (Å)
N1-S2,1.643
S2=O3,1.430
S2=O4,1.437
S2-C5,1.792
C5-C6,1.543
C6-O7,1.407
C5-C8,1.541
C8-N9,1.452
N9-C10,1.462
C10-C11,1.524
C11-C12,1.527
C12-C13,1.534
C13-C14,1.527
C14-C15,1.521
C15-O16,1.414
C13-N17,1.472
N17-C18,1.462
C18-C19,1.528
C19-C20,1.528
C20-C5,1.528
C19-C10,1.531

angle,value (degrees)
N1-S2-O3,106.9
N1-S2-O4,108.0
N1-S2-C5,105.1
O3-S2-O4,120.7
O3-S2-C5,108.2
O4-S2-C5,106.9
S2-C5-C6,104.9
S2-C5-C8,108.9
S2-C5-C20,110.2
C6-C5-C8,109.9
C6-C5-C20,112.3
C8-C5-C20,110.5
C5-C6-O7,114.5
C5-C8-N9,113.7